Calculated positions (Å) and forces (kcal/mol/Å, ±0.2), one bond to hydrogen stretched or pressed. Atoms in the order of the SMILES, hydrogens last

molecule	bond	relaxed length (Å)	length (Å)	force on H, away from its neighbour (kcal/mol/Å)	energy above the relaxed shape (kcal/mol)
CC(C)[C@H]1CO[C@H](N=[N+]=[N-])C1	C2–H15	1.096	0.966	139.4	8.0

# CC(C)[C@H]1CO[C@H](N=[N+]=[N-])C1

atom	x (Å)	y (Å)	z (Å)	Fx (kcal/mol/Å)	Fy (kcal/mol/Å)	Fz (kcal/mol/Å)
C1	1.356	1.482	-1.640	0.5	-2.1	-1.1
C2	-0.016	1.111	-1.085	49.2	-105.0	-63.8
C3	-0.965	0.744	-2.219	1.1	-2.2	-0.7
C4	0.097	-0.024	-0.074	0.9	-3.3	-1.5
C5	0.981	0.311	1.131	-0.3	0.5	0.2
O6	0.402	-0.337	2.275	-0.5	-0.1	0.1
C7	-0.722	-1.072	1.874	0.4	0.3	0.2
N8	-0.374	-2.475	1.538	0.3	-0.6	0.2
N9	0.199	-3.058	2.464	-0.6	0.7	-0.7
N10	0.737	-3.676	3.245	0.3	-0.3	0.4
C11	-1.217	-0.416	0.605	0.5	0.2	0.2
H12	1.804	0.625	-2.145	0.4	0.3	-0.1
H13	2.038	1.804	-0.854	0.2	0.0	0.2
H14	1.273	2.291	-2.365	0.1	0.4	-0.2
H15	-0.376	1.877	-0.619	-51.9	110.8	66.9
H16	-0.605	-0.143	-2.744	-0.5	0.2	-0.2
H17	-1.034	1.556	-2.942	0.0	0.5	-0.4
H18	-1.970	0.534	-1.854	-0.1	0.0	0.1
H19	0.501	-0.906	-0.579	-0.1	-0.2	0.7
H20	0.988	1.385	1.331	0.1	-0.2	0.0
H21	2.008	-0.031	1.014	0.1	0.1	-0.2
H22	-1.430	-1.071	2.703	0.1	0.1	-0.2
H23	-1.791	0.476	0.864	-0.3	0.0	0.2
H24	-1.836	-1.085	0.014	-0.1	0.0	-0.2